## Computed geometry (gas phase, Å, at the energy minimum)

20
C7H11OP
H -0.83 -0.09 2.71
C 0.25 -2.13 -0.31
C -1.16 -1.72 1.48
H 1.39 0.30 1.55
C -1.31 0.97 -1.00
O -0.88 -2.49 0.38
C 0.96 -1.02 -0.08
H -1.96 -2.16 2.06
C -0.53 -0.60 1.80
H 1.85 -0.87 -0.66
H 2.18 2.25 -0.32
H 0.51 -2.87 -1.05
H 1.49 1.26 -1.63
H -2.14 0.50 -0.48
H -0.86 0.25 -1.68
C 1.28 2.05 -0.90
H 1.02 2.96 -1.44
P -0.11 1.61 0.23
C 0.54 -0.00 0.93
H -1.70 1.81 -1.58
SMILES: CP(C)C1C=COC=C1

33
C14H15N3O
H 4.12 -0.57 0.78
C -1.45 -0.31 1.64
C -0.77 0.39 -1.94
H -1.69 0.54 1.03
C -1.33 -1.43 3.75
H -2.20 2.76 -2.21
H -0.49 -3.41 3.63
H 2.08 -1.70 -0.23
C -0.88 -1.45 1.06
H -1.74 -0.00 -2.25
H 3.61 2.09 0.76
C 1.68 1.45 -0.16
C -0.77 -2.52 3.09
C 1.21 0.18 -0.47
H 1.13 2.36 -0.30
C 3.25 -0.05 0.43
H -2.10 0.56 3.49
N -0.55 -2.53 1.77
H -0.77 3.78 -2.72
N 2.18 -0.71 -0.09
H 0.72 1.81 -2.63
N -1.10 1.92 -3.86
C -1.24 2.80 -2.69
H -0.48 2.34 -4.54
C -1.67 -0.31 3.01
H 0.16 -3.21 0.10
C -0.35 1.61 -2.63
C -0.07 -0.28 -1.01
C -0.63 -1.56 -0.43
O 0.24 -2.65 -0.69
H -1.48 -1.47 4.82
H -1.60 -1.74 -0.92
C 2.97 1.30 0.41
SMILES: O[C@H](/C(=C/[C@@H]1CN1)c1ccc[nH]1)c1ccccn1

33
C14H15N3O
C -1.78 -0.41 -1.23
O 0.99 1.56 -1.20
H -0.63 0.56 -3.32
H 4.51 0.36 1.26
H -2.91 0.31 -3.59
H 1.93 -2.89 2.34
H -0.53 3.14 2.98
H 0.73 -0.39 -1.82
H 0.23 2.38 0.68
C 1.23 -1.51 0.85
C 2.15 -2.00 1.76
C -1.92 1.41 2.83
C -1.14 0.81 0.80
N 2.70 0.29 0.28
C -0.83 0.19 -0.49
H 4.10 -1.67 2.62
H -2.48 1.43 3.75
H -2.73 -0.38 1.74
N -0.83 -0.39 -3.62
H 0.27 -1.99 0.70
H -2.80 -0.40 -0.85
C 3.58 -0.19 1.16
C 1.55 -0.36 0.13
C -2.06 0.47 1.78
N -0.46 1.91 1.24
H -1.37 -2.14 -2.51
H -2.61 -1.25 -4.50
C -0.93 2.29 2.47
C -2.29 -0.56 -3.73
C 3.35 -1.33 1.92
C -1.57 -1.07 -2.54
H 1.93 1.61 -0.98
C 0.62 0.22 -0.92
SMILES: O[C@H](/C(=C\[C@H]1CN1)c1ccc[nH]1)c1ccccn1